Bond strengths (computed, isolated molecules, 298.15 K, from a machine-learned potential, ±0.02 eV):

CC(C)CCc1cccc(C#N)c1

| bond | radicals formed | bond dissociation enthalpy (eV) |
| --- | --- | --- |
| C-C | [CH2]C(C)C + [CH2]c1cccc(C#N)c1 | 3.379 |
| C-H | CC(C)C[CH]c1cccc(C#N)c1 + hydrogen atom, [H] | 3.806 |
| C-C | isopropyl radical, C[CH]C + [CH2]Cc1cccc(C#N)c1 | 3.823 |
| C-C | methyl radical, [CH3] + C[CH]CCc1cccc(C#N)c1 | 3.827 |
| C-H | C[C](C)CCc1cccc(C#N)c1 + hydrogen atom, [H] | 4.176 |
| C-H | CC(C)[CH]Cc1cccc(C#N)c1 + hydrogen atom, [H] | 4.311 |
| C-H | [CH2]C(C)CCc1cccc(C#N)c1 + hydrogen atom, [H] | 4.400 |
| C-C | [CH2]CC(C)C + N#Cc1c[c]ccc1 | 4.512 |
| C-H | CC(C)CCc1[c]ccc(C#N)c1 + hydrogen atom, [H] | 4.893 |
| C-H | CC(C)CCc1c[c]cc(C#N)c1 + hydrogen atom, [H] | 4.907 |
| C-H | CC(C)CCc1[c]c(C#N)ccc1 + hydrogen atom, [H] | 4.951 |
| C-H | CC(C)CCc1cc[c]c(C#N)c1 + hydrogen atom, [H] | 4.976 |
| C-C | CC(C)CCc1c[c]ccc1 + [C]#N | 5.807 |

CC(=O)NC(=O)CCC(N)=O

| bond | radicals formed | bond dissociation enthalpy (eV) |
| --- | --- | --- |
| C-C | [CH2]C(=O)NC(C)=O + [CH2]C(N)=O | 3.682 |
| C-C | [CH2]CC(=O)NC(C)=O + N[C]=O | 3.879 |
| C-C | methyl radical, [CH3] + NC(=O)CCC(=O)N[C]=O | 3.879 |
| C-C | CC(=O)N[C]=O + [CH2]CC(N)=O | 3.890 |
| C-H | CC(=O)NC(=O)[CH]CC(N)=O + hydrogen atom, [H] | 4.054 |
| C-H | CC(=O)NC(=O)C[CH]C(N)=O + hydrogen atom, [H] | 4.062 |
| C-H | [CH2]C(=O)NC(=O)CCC(N)=O + hydrogen atom, [H] | 4.236 |
| C-N | CC(=O)NC(=O)CC[C]=O + amino radical, [NH2] | 4.353 |
| C-N | acetyl radical, C[C]=O + [NH]C(=O)CCC(N)=O | 4.358 |
| C-N | CC([NH])=O + NC(=O)CC[C]=O | 4.413 |
| N-H | CC(=O)[N]C(=O)CCC(N)=O + hydrogen atom, [H] | 4.878 |
| N-H | CC(=O)NC(=O)CCC([NH])=O + hydrogen atom, [H] | 4.886 |